## Bond dissociation enthalpy by substituent, computed (gas phase, 298.15 K, from a machine-learned potential, ±3 kJ/mol)

substituent: molecule; product; bond dissociation enthalpy (kJ/mol)
- dimethylamino: CC(=O)c1cc2cccc(N(C)C)c2[nH]1; CC(=O)C1=Cc2cccc(N(C)C)c2[N]1 + [H]; 377
- hydroxymethyl: CC(=O)c1cc2cccc(CO)c2[nH]1; CC(=O)C1=Cc2cccc(CO)c2[N]1 + [H]; 403
- bromo: CC(=O)c1cc2cccc(Br)c2[nH]1; CC(=O)C1=Cc2cccc(Br)c2[N]1 + [H]; 405
- acetyl: CC(=O)c1cc2cccc(C(C)=O)c2[nH]1; CC(=O)C1=Cc2cccc(C(C)=O)c2[N]1 + [H]; 417
- nitro: CC(=O)c1cc2cccc([N+](=O)[O-])c2[nH]1; CC(=O)C1=Cc2cccc([N+](=O)[O-])c2[N]1 + [H]; 434